**Effects of one substituent, computed (gas phase, 298.15 K, machine-learned potential, ±0.5 kcal/mol)**

Bond dissociation enthalpy

substituent	molecule	product	bond dissociation enthalpy (kcal/mol)
H	O=C(CBr)Nc1ccccc1	O=C(CBr)Nc1[c]cccc1 + [H]	113.3
formyl	O=Cc1cccc(NC(=O)CBr)c1	O=Cc1cc[c]c(NC(=O)CBr)c1 + [H]	113.5
carboxy	O=C(CBr)Nc1cccc(C(=O)O)c1	O=C(CBr)Nc1[c]ccc(C(=O)O)c1 + [H]	113.5
methoxycarbonyl	COC(=O)c1cccc(NC(=O)CBr)c1	COC(=O)c1cc[c]c(NC(=O)CBr)c1 + [H]	113.5
acetyl	CC(=O)c1cccc(NC(=O)CBr)c1	CC(=O)c1cc[c]c(NC(=O)CBr)c1 + [H]	113.5
carbamoyl	NC(=O)c1cccc(NC(=O)CBr)c1	NC(=O)c1cc[c]c(NC(=O)CBr)c1 + [H]	113.6
isopropyl	CC(C)c1cccc(NC(=O)CBr)c1	CC(C)c1cc[c]c(NC(=O)CBr)c1 + [H]	113.6
ethyl	CCc1cccc(NC(=O)CBr)c1	CCc1cc[c]c(NC(=O)CBr)c1 + [H]	113.6
methylsulfonyl	CS(=O)(=O)c1cccc(NC(=O)CBr)c1	CS(=O)(=O)c1cc[c]c(NC(=O)CBr)c1 + [H]	113.6
tert-butyl	CC(C)(C)c1cccc(NC(=O)CBr)c1	CC(C)(C)c1cc[c]c(NC(=O)CBr)c1 + [H]	113.6
hydroxymethyl	O=C(CBr)Nc1cccc(CO)c1	O=C(CBr)Nc1[c]ccc(CO)c1 + [H]	113.6
methyl	Cc1cccc(NC(=O)CBr)c1	Cc1cc[c]c(NC(=O)CBr)c1 + [H]	113.6
vinyl	C=Cc1cccc(NC(=O)CBr)c1	C=Cc1cc[c]c(NC(=O)CBr)c1 + [H]	113.7
phenyl	O=C(CBr)Nc1cccc(-c2ccccc2)c1	O=C(CBr)Nc1[c]ccc(-c2ccccc2)c1 + [H]	113.7
trifluoromethyl	O=C(CBr)Nc1cccc(C(F)(F)F)c1	O=C(CBr)Nc1[c]ccc(C(F)(F)F)c1 + [H]	113.7
ethynyl	C#Cc1cccc(NC(=O)CBr)c1	C#Cc1cc[c]c(NC(=O)CBr)c1 + [H]	113.7
cyano	N#Cc1cccc(NC(=O)CBr)c1	N#Cc1cc[c]c(NC(=O)CBr)c1 + [H]	113.7
cyclopropyl	O=C(CBr)Nc1cccc(C2CC2)c1	O=C(CBr)Nc1[c]ccc(C2CC2)c1 + [H]	113.8
nitro	O=C(CBr)Nc1cccc([N+](=O)[O-])c1	O=C(CBr)Nc1[c]ccc([N+](=O)[O-])c1 + [H]	113.9
benzyl	O=C(CBr)Nc1cccc(Cc2ccccc2)c1	O=C(CBr)Nc1[c]ccc(Cc2ccccc2)c1 + [H]	113.9
aminomethyl	NCc1cccc(NC(=O)CBr)c1	NCc1cc[c]c(NC(=O)CBr)c1 + [H]	113.9
bromo	O=C(CBr)Nc1cccc(Br)c1	O=C(CBr)Nc1[c]ccc(Br)c1 + [H]	114.0
acetoxy	CC(=O)Oc1cccc(NC(=O)CBr)c1	CC(=O)Oc1cc[c]c(NC(=O)CBr)c1 + [H]	114.0
chloro	O=C(CBr)Nc1cccc(Cl)c1	O=C(CBr)Nc1[c]ccc(Cl)c1 + [H]	114.0
acetamido	CC(=O)Nc1cccc(NC(=O)CBr)c1	CC(=O)Nc1cc[c]c(NC(=O)CBr)c1 + [H]	114.1
mercapto	O=C(CBr)Nc1cccc(S)c1	O=C(CBr)Nc1[c]ccc(S)c1 + [H]	114.1
methylthio	CSc1cccc(NC(=O)CBr)c1	CSc1cc[c]c(NC(=O)CBr)c1 + [H]	114.1
fluoro	O=C(CBr)Nc1cccc(F)c1	O=C(CBr)Nc1[c]ccc(F)c1 + [H]	114.3
methoxy	COc1cccc(NC(=O)CBr)c1	COc1cc[c]c(NC(=O)CBr)c1 + [H]	114.4
amino	Nc1cccc(NC(=O)CBr)c1	Nc1cc[c]c(NC(=O)CBr)c1 + [H]	114.4
hydroxy	O=C(CBr)Nc1cccc(O)c1	O=C(CBr)Nc1[c]ccc(O)c1 + [H]	114.5
dimethylamino	CN(C)c1cccc(NC(=O)CBr)c1	CN(C)c1cc[c]c(NC(=O)CBr)c1 + [H]	114.5

substituent	molecule	product	bond dissociation enthalpy (kcal/mol)
hydroxy	CCC(=O)C(=O)CO	C[CH]C(=O)C(=O)CO + [H]	89.2
allyl	C=CCCC(=O)C(=O)CC	C=CCCC(=O)C(=O)[CH]C + [H]	89.4
H	CCC(=O)C(C)=O	C[CH]C(=O)C(C)=O + [H]	89.5
bromo	CCC(=O)C(=O)CBr	C[CH]C(=O)C(=O)CBr + [H]	89.5
carboxymethyl	CCC(=O)C(=O)CCC(=O)O	C[CH]C(=O)C(=O)CCC(=O)O + [H]	89.5
dimethylamino	CCC(=O)C(=O)CN(C)C	C[CH]C(=O)C(=O)CN(C)C + [H]	89.6
2-oxopropyl	CCC(=O)C(=O)CCC(C)=O	C[CH]C(=O)C(=O)CCC(C)=O + [H]	89.7
2-hydroxyethyl	CCC(=O)C(=O)CCCO	C[CH]C(=O)C(=O)CCCO + [H]	90.3

Proton affinity

substituent	molecule	product	proton affinity (kcal/mol)
methylsulfonyl	CN(C)CNC(=O)c1cccc(S(C)(=O)=O)c1	CN(C)CNC(=[OH+])c1cccc(S(C)(=O)=O)c1	213.1
trifluoromethyl	CN(C)CNC(=O)c1cccc(C(F)(F)F)c1	CN(C)CNC(=[OH+])c1cccc(C(F)(F)F)c1	213.4
fluoro	CN(C)CNC(=O)c1cccc(F)c1	CN(C)CNC(=[OH+])c1cccc(F)c1	215.4
acetyl	CC(=O)c1cccc(C(=O)NCN(C)C)c1	CC(=O)c1cccc(C(=[OH+])NCN(C)C)c1	217.8
methoxycarbonyl	COC(=O)c1cccc(C(=O)NCN(C)C)c1	COC(=O)c1cccc(C(=[OH+])NCN(C)C)c1	218.3
mercapto	CN(C)CNC(=O)c1cccc(S)c1	CN(C)CNC(=[OH+])c1cccc(S)c1	218.3
H	CN(C)CNC(=O)c1ccccc1	CN(C)CNC(=[OH+])c1ccccc1	219.1
methoxy	COc1cccc(C(=O)NCN(C)C)c1	COc1cccc(C(=[OH+])NCN(C)C)c1	220.5
cyclopropyl	CN(C)CNC(=O)c1cccc(C2CC2)c1	CN(C)CNC(=[OH+])c1cccc(C2CC2)c1	222.3
acetamido	CC(=O)Nc1cccc(C(=O)NCN(C)C)c1	CC(=O)Nc1cccc(C(=[OH+])NCN(C)C)c1	222.9
aminomethyl	CN(C)CNC(=O)c1cccc(CN)c1	CN(C)CNC(=[OH+])c1cccc(CN)c1	223.4
amino	CN(C)CNC(=O)c1cccc(N)c1	CN(C)CNC(=[OH+])c1cccc(N)c1	230.7
tert-butyl	CN(C)CNC(=O)c1cccc(C(C)(C)C)c1	CN(C)CNC(=[OH+])c1cccc(C(C)(C)C)c1	231.1
dimethylamino	CN(C)CNC(=O)c1cccc(N(C)C)c1	CN(C)CNC(=[OH+])c1cccc(N(C)C)c1	231.6
hydroxymethyl	CN(C)CNC(=O)c1cccc(CO)c1	CN(C)CNC(=[OH+])c1cccc(CO)c1	231.9